Computed vibrations (gas phase, harmonic)

COC(=O)[C@H]1[C@@H]2CCC[C@H]2[C@@H]1NC(=O)NCOc1ccncc1, C16H21N3O4

Vibrational wavenumbers, cm⁻¹: 14, 41, 48, 53, 59, 76, 92, 98, 109, 130, 140, 162, 179, 201, 206, 223, 241, 279, 285, 324, 341, 361, 367, 402, 410, 448, 476, 498, 510, 544, 550, 612, 622, 659, 672, 738, 743, 749, 760, 778, 784, 808, 844, 855, 886, 898, 905, 925, 952, 980, 982, 994, 1004, 1007, 1013, 1027, 1043, 1046, 1079, 1083, 1102, 1114, 1123, 1147, 1152, 1166, 1179, 1184, 1194, 1206, 1222, 1224, 1236, 1240, 1249, 1256, 1265, 1267, 1275, 1278, 1301, 1316, 1323, 1330, 1366, 1368, 1374, 1425, 1430, 1448, 1456, 1481, 1491, 1494, 1506, 1507, 1511, 1519, 1522, 1532, 1567, 1622, 1640, 1753, 1791, 2973, 3033, 3057, 3061, 3062, 3072, 3092, 3095, 3103, 3110, 3115, 3128, 3148, 3151, 3170, 3174, 3180, 3212, 3215, 3607, 3649
Zero-point energy: 962 kJ/mol
Entropy at 298.15 K (vibrations below 60 cm^-1 counted as 60): 640.8 J/(mol K)
Rotational constants (GHz): 0.393, 0.158, 0.149

COC(=O)[C@H]1[C@H]2[C@H](Br)C[C@@H](OC(F)(F)F)[C@]23C[C@H](P(C)C)NC[C@H]13, C15H22BrF3NO3P

Vibrational wavenumbers, cm⁻¹: 15, 22, 25, 32, 42, 50, 58, 68, 84, 109, 123, 152, 160, 164, 175, 181, 186, 197, 209, 216, 239, 260, 287, 300, 314, 339, 370, 384, 399, 423, 448, 469, 490, 514, 570, 579, 609, 629, 654, 676, 683, 700, 720, 727, 731, 750, 793, 817, 821, 846, 859, 881, 899, 906, 920, 939, 950, 963, 965, 984, 1010, 1028, 1041, 1046, 1063, 1086, 1107, 1119, 1128, 1140, 1164, 1172, 1185, 1186, 1192, 1200, 1207, 1216, 1231, 1238, 1258, 1262, 1273, 1285, 1290, 1306, 1316, 1318, 1324, 1329, 1341, 1347, 1355, 1374, 1379, 1403, 1418, 1427, 1464, 1465, 1472, 1479, 1480, 1482, 1496, 1496, 1500, 1502, 1508, 1779, 2917, 2962, 3022, 3031, 3036, 3061, 3064, 3066, 3077, 3081, 3098, 3106, 3108, 3123, 3124, 3125, 3127, 3129, 3143, 3148, 3183, 3532
Zero-point energy: 964 kJ/mol
Entropy at 298.15 K (vibrations below 60 cm^-1 counted as 60): 712.2 J/(mol K)
Rotational constants (GHz): 0.181, 0.138, 0.110